## Calculated imine formation with methylamine with CN by substituent (isolated molecules, 298.15 K, machine-learned potential, ±0.5 kcal/mol)

substituent: molecule | product | reaction enthalpy (kcal/mol)
- H: CC(C=O)C(=O)O | CN=CC(C)C(=O)O + O | -6.6
- propargyl: C#CCCC(C=O)C(=O)O | C#CCCC(C=NC)C(=O)O + O | -7.2
- 4-cyanophenyl: N#Cc1ccc(CC(C=O)C(=O)O)cc1 | CN=CC(Cc1ccc(C#N)cc1)C(=O)O + O | -7.7
- isopropyl: CC(C)CC(C=O)C(=O)O | CN=CC(CC(C)C)C(=O)O + O | -6.5
- 4-fluorophenyl: O=CC(Cc1ccc(F)cc1)C(=O)O | CN=CC(Cc1ccc(F)cc1)C(=O)O + O | -7.9
- propynyl: CC#CCC(C=O)C(=O)O | CC#CCC(C=NC)C(=O)O + O | -6.1
- chloromethyl: O=CC(CCCl)C(=O)O | CN=CC(CCCl)C(=O)O + O | -6.2
- dihydroxyboryl: O=CC(CB(O)O)C(=O)O | CN=CC(CB(O)O)C(=O)O + O | -8.4